Conformers of CCO[C@@H]1SC[C@H](NC(=O)[C@@H](C)Oc2nonc2O)[C@@H]1C (calculated, isolated molecules, atoms numbered as in the SMILES, hydrogens last, from a machine-learned potential, ±0.1 kcal/mol)

| conformer | shape | ΔE (kcal/mol) |
| --- | --- | --- |
| 1 | C1-C2-O3-C4 -176°; C2-O3-C4-S5 -71°; C6-C7-N8-C9 122°; C7-N8-C9-O10 -3°; N8-C9-C11-C12 -114°; hydrogen bond N8-H···O3 2.24 Å | 0.00 |
| 2 | C1-C2-O3-C4 -173°; C2-O3-C4-S5 -132°; C6-C7-N8-C9 75°; C7-N8-C9-O10 17°; N8-C9-C11-C12 -93°; hydrogen bond N8-H···O3 2.02 Å | 1.38 |
| 3 | C1-C2-O3-C4 180°; C2-O3-C4-S5 -68°; C6-C7-N8-C9 82°; C7-N8-C9-O10 5°; N8-C9-C11-C12 -121°; hydrogen bond N8-H···O3 2.06 Å | 2.50 |
| 4 | C1-C2-O3-C4 -178°; C2-O3-C4-S5 -69°; C6-C7-N8-C9 78°; C7-N8-C9-O10 9°; N8-C9-C11-C12 18°; hydrogen bond N8-H···O3 2.06 Å | 3.58 |
| 5 | C1-C2-O3-C4 -178°; C2-O3-C4-S5 -68°; C6-C7-N8-C9 82°; C7-N8-C9-O10 3°; N8-C9-C11-C12 0°; hydrogen bond O19-H···O10 1.68 Å | 6.92 |